Computed geometry and vibrations of CS[C@H]1CC[C@@H]([N+](=O)[O-])C1, C6H11NO2S (gas phase, Å, at the energy minimum)

21
C6H11NO2S
C 0.628 -1.023 -0.483
H -0.916 1.121 0.500
H -2.145 -1.717 2.646
H 0.254 1.235 -2.313
N 2.103 0.793 0.426
O 1.496 0.765 1.489
H -0.575 -1.059 2.165
H 2.205 0.142 -1.520
H 0.657 2.316 -0.983
H -2.025 -0.033 2.116
C -1.643 -1.039 1.960
C -0.859 -0.679 -0.696
H 0.810 -1.318 0.548
C 0.355 1.299 -1.229
S -2.013 -1.641 0.303
H -1.140 -0.944 -1.717
C -0.932 0.840 -0.552
H -1.829 1.254 -1.009
H 0.945 -1.842 -1.124
O 3.217 1.266 0.271
C 1.407 0.262 -0.797

Vibrational wavenumbers, cm⁻¹: 25, 45, 80, 166, 167, 232, 259, 296, 315, 375, 452, 477, 633, 677, 729, 755, 787, 859, 868, 926, 955, 964, 973, 980, 987, 1031, 1088, 1116, 1191, 1201, 1233, 1282, 1296, 1312, 1337, 1347, 1352, 1360, 1372, 1408, 1470, 1480, 1491, 1495, 1502, 1607, 3048, 3052, 3058, 3076, 3089, 3117, 3133, 3138, 3142, 3148, 3154
Zero-point energy: 108.8 kcal/mol
Entropy at 298.15 K (vibrations below 60 cm^-1 counted as 60): 422.5 J/(mol K)
Rotational constants (GHz): 2.228, 0.723, 0.643